Vibrations, calculated (gas phase, harmonic)

C=C[C@@H]1C[C@H](F)[C@@H](Br)ON(C)[C@@H]1C(C)(C)C(F)F, C12H19BrF3NO

Vibrational wavenumbers, cm⁻¹: 49, 59, 66, 90, 109, 118, 156, 164, 168, 184, 220, 229, 238, 261, 291, 299, 306, 315, 340, 356, 365, 376, 391, 414, 428, 461, 478, 498, 526, 578, 595, 635, 691, 719, 740, 788, 810, 871, 907, 935, 946, 968, 985, 1001, 1010, 1032, 1047, 1054, 1064, 1088, 1103, 1112, 1117, 1128, 1150, 1165, 1178, 1208, 1227, 1237, 1257, 1267, 1281, 1290, 1325, 1330, 1344, 1345, 1384, 1393, 1399, 1407, 1413, 1415, 1419, 1437, 1452, 1460, 1482, 1495, 1503, 1512, 1524, 1529, 1542, 1691, 2993, 3052, 3054, 3060, 3061, 3066, 3106, 3121, 3127, 3129, 3132, 3134, 3140, 3144, 3146, 3154, 3154, 3156, 3240
Zero-point energy: 191.7 kcal/mol
Entropy at 298.15 K (vibrations below 60 cm^-1 counted as 60): 578.5 J/(mol K)
Rotational constants (GHz): 0.579, 0.201, 0.169

c1ccc2c3c(sc2c1)NC3, C9H7NS

Vibrational wavenumbers, cm⁻¹: 108, 179, 196, 251, 291, 424, 427, 467, 505, 522, 592, 598, 689, 714, 736, 757, 806, 865, 896, 950, 967, 988, 1016, 1039, 1041, 1078, 1124, 1152, 1178, 1214, 1275, 1290, 1316, 1335, 1405, 1464, 1489, 1499, 1579, 1617, 1640, 3074, 3139, 3182, 3189, 3199, 3210, 3503
Zero-point energy: 86.0 kcal/mol
Entropy at 298.15 K (vibrations below 60 cm^-1 counted as 60): 374.8 J/(mol K)
Rotational constants (GHz): 2.108, 0.834, 0.601